Electron affinities of radicals, computed (isolated molecules, 298.15 K, ±2 kJ/mol)

radical	anion	electron affinity (kJ/mol)
COCC1CCC=C1[O]	COCC1CCC=C1[O-]	173
N[C](C=O)C(=O)NCF	N[C-](C=O)C(=O)NCF	216
NC(C=O)C(=O)[N]CF	NC(C=O)C(=O)[N-]CF	358